**Computed enthalpies of isomers (gas phase, 298.15 K)**

C13H15NO (±3 kJ/mol):

isomer: enthalpy above the lowest of these (kJ/mol)
CC(=O)c1cc2cccc(C(C)C)c2[nH]1: 0
C=CN1CC[C@@H](c2ccccc2)CC1=O: 62
CC(=O)N/C=C/C=C/c1ccc(C)cc1: 73
CC(=O)NC1=C[C@@H](Cc2ccccc2)C1: 134
C=CCNC(=O)c1cccc(C2CC2)c1: 157
C#CCCNC(=O)CCc1ccccc1: 170
C#C[C@@H](NC(=O)c1ccccc1)C(C)C: 173
C#CCN(C)/C=C/c1ccc(OC)cc1: 358

C13H23NS (±1 kJ/mol):

C1CC[C@@H]2[C@H]3CCCC[C@@H]3SC[C@H]2NC1: 0
C1CC[C@@H]2[C@@H]3CCCC[C@@H]3SC[C@@H]2NC1: 13
C1CC[C@@H]2[C@@H]3CCCC[C@H]3SC[C@@H]2NC1: 13
C1CC[C@@H]2[C@@H]3CCCC[C@H]3SC[C@H]2NC1: 16

C4H7NO3 (±0.8 kJ/mol):

CO[C@@H]1N[C@H]1C(=O)O: 0
CO[C@@H]1N[C@@H]1C(=O)O: 10

C7H11FOS (±0.8 kJ/mol):

C=C[C@@H](CF)OC/C=C/S: 0
C=C[C@@H](CF)OC/C=C\S: 0

C4H4F3N (±1.5 kJ/mol):

N#CCCC(F)(F)F: 0
N#CC[C@@H](F)C(F)F: 68

C6H9F3N2O3 (±3 kJ/mol):

CC(=O)NCC(=O)NCOC(F)(F)F: 0
CC(=O)NCNC(=O)COC(F)(F)F: 7
CN(CC(N)=O)C(=O)COC(F)(F)F: 39

C5H6FNO2S (±0.8 kJ/mol):

C=C[C@@H](S/C=C/F)[N+](=O)[O-]: 0
C=C[C@@H](S/C=C\F)[N+](=O)[O-]: 3

C10H17F3N2O (±3 kJ/mol):

CC(=O)N[C@@H]1NC[C@@H](C(F)(F)F)[C@@H]1C(C)C: 0
OCC[C@@H]1NCN[C@H]2CCC[C@@]12C(F)(F)F: 84
FC(F)(F)[C@@H]1CC[C@@H](O[C@H]2CCNCN2)C1: 85
C[C@@]1(C(F)(F)F)CCC[C@@H]2[C@H]1OCN2CN: 90
CCO[C@@H]1[C@@H]2CCNC[C@@H]2N[C@H]1C(F)(F)F: 114
FC(F)(F)O[C@@]12CCCCCC[C@H]1CNN2: 156
OCCN1CNC[C@@H]2CC[C@]2(C(F)(F)F)C1: 188
CC(C)[C@@H]1[C@@H](C(F)(F)F)[C@H](/C=N\O)CN1C: 217